# Conformers, calculated (isolated molecules, atoms numbered as in the SMILES, hydrogens last, ±0.4 kJ/mol)

## CS[C@H](Cc1cc(Cl)c(F)cn1)c1cnnc2noc(C)c12

{"conformer": "1", "shape": "C1-S2-C3-C4 -171°; S2-C3-C4-C5 70°; C3-C4-C5-C6 -112°; S2-C3-C13-C14 27°", "relative_energy_kj_per_mol": 0.0}
{"conformer": "2", "shape": "C1-S2-C3-C4 -175°; S2-C3-C4-C5 -172°; C3-C4-C5-C6 -78°; S2-C3-C13-C14 -116°", "relative_energy_kj_per_mol": 0.3}
{"conformer": "3", "shape": "C1-S2-C3-C4 -174°; S2-C3-C4-C5 -175°; C3-C4-C5-C6 -80°; S2-C3-C13-C14 -116°", "relative_energy_kj_per_mol": 0.4}
{"conformer": "4", "shape": "C1-S2-C3-C4 -173°; S2-C3-C4-C5 64°; C3-C4-C5-C6 -118°; S2-C3-C13-C14 -118°", "relative_energy_kj_per_mol": 2.3}
{"conformer": "5", "shape": "C1-S2-C3-C4 -70°; S2-C3-C4-C5 176°; C3-C4-C5-C6 110°; S2-C3-C13-C14 -117°", "relative_energy_kj_per_mol": 5.2}

## CS/C(Cl)=C/COc1ccncc1NO

{"conformer": "1", "shape": "C1-S2-C3-Cl4 -56°; C3-C5-C6-O7 137°; C5-C6-O7-C8 -72°; C6-O7-C8-C9 -7°; C12-C13-N14-O15 32°", "relative_energy_kj_per_mol": 0.0}
{"conformer": "2", "shape": "C1-S2-C3-Cl4 55°; C3-C5-C6-O7 136°; C5-C6-O7-C8 -73°; C6-O7-C8-C9 -4°; C12-C13-N14-O15 32°", "relative_energy_kj_per_mol": 0.9}
{"conformer": "3", "shape": "C1-S2-C3-Cl4 53°; C3-C5-C6-O7 -141°; C5-C6-O7-C8 -177°; C6-O7-C8-C9 0°; C12-C13-N14-O15 -30°", "relative_energy_kj_per_mol": 3.4}
{"conformer": "4", "shape": "C1-S2-C3-Cl4 -52°; C3-C5-C6-O7 125°; C5-C6-O7-C8 180°; C6-O7-C8-C9 -3°; C12-C13-N14-O15 31°", "relative_energy_kj_per_mol": 3.5}
{"conformer": "5", "shape": "C1-S2-C3-Cl4 -54°; C3-C5-C6-O7 -137°; C5-C6-O7-C8 -179°; C6-O7-C8-C9 1°; C12-C13-N14-O15 -30°", "relative_energy_kj_per_mol": 3.5}

## CS/C(Cl)=C\COc1ccncc1NO

{"conformer": "1", "shape": "C1-S2-C3-Cl4 -50°; C3-C5-C6-O7 -134°; C5-C6-O7-C8 180°; C6-O7-C8-C9 1°; C12-C13-N14-O15 -30°", "relative_energy_kj_per_mol": 0.0}
{"conformer": "2", "shape": "C1-S2-C3-Cl4 -51°; C3-C5-C6-O7 -134°; C5-C6-O7-C8 -177°; C6-O7-C8-C9 -3°; C12-C13-N14-O15 33°", "relative_energy_kj_per_mol": 0.5}
{"conformer": "3", "shape": "C1-S2-C3-Cl4 44°; C3-C5-C6-O7 -80°; C5-C6-O7-C8 -179°; C6-O7-C8-C9 -1°; C12-C13-N14-O15 32°", "relative_energy_kj_per_mol": 1.7}
{"conformer": "4", "shape": "C1-S2-C3-Cl4 51°; C3-C5-C6-O7 135°; C5-C6-O7-C8 78°; C6-O7-C8-C9 1°; C12-C13-N14-O15 31°", "relative_energy_kj_per_mol": 2.8}

## CS[C@H](Cl)O[C@H]1CC[C@H](C(C)(C)CC[C@H]2CCCCNC2)C1

{"conformer": "1", "shape": "C1-S2-C3-Cl4 67°; S2-C3-O5-C6 -165°; C3-O5-C6-C7 76°; C8-C9-C10-C11 -64°; C9-C10-C13-C14 -41°", "relative_energy_kj_per_mol": 0.0}
{"conformer": "2", "shape": "C1-S2-C3-Cl4 -173°; S2-C3-O5-C6 57°; C3-O5-C6-C7 131°; C8-C9-C10-C11 -62°; C9-C10-C13-C14 -40°", "relative_energy_kj_per_mol": 1.3}
{"conformer": "3", "shape": "C1-S2-C3-Cl4 -177°; S2-C3-O5-C6 61°; C3-O5-C6-C7 120°; C8-C9-C10-C11 159°; C9-C10-C13-C14 57°", "relative_energy_kj_per_mol": 3.3}
{"conformer": "4", "shape": "C1-S2-C3-Cl4 -175°; S2-C3-O5-C6 -165°; C3-O5-C6-C7 78°; C8-C9-C10-C11 -67°; C9-C10-C13-C14 50°", "relative_energy_kj_per_mol": 6.8}
{"conformer": "5", "shape": "C1-S2-C3-Cl4 67°; S2-C3-O5-C6 -92°; C3-O5-C6-C7 80°; C8-C9-C10-C11 -67°; C9-C10-C13-C14 178°", "relative_energy_kj_per_mol": 7.3}

## CS[C@H](Cl)O[C@@H]1CC[C@H](C(C)(C)CC[C@H]2CCCCNC2)C1

{"conformer": "1", "shape": "C1-S2-C3-Cl4 68°; S2-C3-O5-C6 -165°; C3-O5-C6-C7 -171°; C8-C9-C10-C11 176°; C9-C10-C13-C14 174°", "relative_energy_kj_per_mol": 0.0}
{"conformer": "2", "shape": "C1-S2-C3-Cl4 67°; S2-C3-O5-C6 -170°; C3-O5-C6-C7 174°; C8-C9-C10-C11 -176°; C9-C10-C13-C14 -172°", "relative_energy_kj_per_mol": 5.6}
{"conformer": "3", "shape": "C1-S2-C3-Cl4 -60°; S2-C3-O5-C6 58°; C3-O5-C6-C7 -108°; C8-C9-C10-C11 65°; C9-C10-C13-C14 -56°", "relative_energy_kj_per_mol": 6.9}
{"conformer": "4", "shape": "C1-S2-C3-Cl4 -67°; S2-C3-O5-C6 -94°; C3-O5-C6-C7 -78°; C8-C9-C10-C11 176°; C9-C10-C13-C14 175°", "relative_energy_kj_per_mol": 7.5}
{"conformer": "5", "shape": "C1-S2-C3-Cl4 66°; S2-C3-O5-C6 -107°; C3-O5-C6-C7 -173°; C8-C9-C10-C11 180°; C9-C10-C13-C14 -172°", "relative_energy_kj_per_mol": 13.1}

## CS[C@H](Cl)O[C@@H]1CC[C@H](C(C)(C)CC[C@@H]2CCCCNC2)C1

{"conformer": "1", "shape": "C1-S2-C3-Cl4 -175°; S2-C3-O5-C6 60°; C3-O5-C6-C7 -144°; C8-C9-C10-C11 173°; C9-C10-C13-C14 -178°", "relative_energy_kj_per_mol": 0.0}
{"conformer": "2", "shape": "C1-S2-C3-Cl4 68°; S2-C3-O5-C6 -139°; C3-O5-C6-C7 -71°; C8-C9-C10-C11 -61°; C9-C10-C13-C14 -52°", "relative_energy_kj_per_mol": 7.0}
{"conformer": "3", "shape": "C1-S2-C3-Cl4 -176°; S2-C3-O5-C6 -167°; C3-O5-C6-C7 -168°; C8-C9-C10-C11 -63°; C9-C10-C13-C14 -177°", "relative_energy_kj_per_mol": 7.1}
{"conformer": "4", "shape": "C1-S2-C3-Cl4 -175°; S2-C3-O5-C6 61°; C3-O5-C6-C7 -132°; C8-C9-C10-C11 -59°; C9-C10-C13-C14 -175°", "relative_energy_kj_per_mol": 7.5}
{"conformer": "5", "shape": "C1-S2-C3-Cl4 41°; S2-C3-O5-C6 50°; C3-O5-C6-C7 -167°; C8-C9-C10-C11 60°; C9-C10-C13-C14 172°", "relative_energy_kj_per_mol": 12.3}